Computed proton affinities of CC(=O)NCNC(=O)C(N)Cc1ccccc1 (isolated molecules, 298.15 K, machine-learned potential, ±3 kJ/mol):

ion formed: atom | proton affinity (kJ/mol)
CC(=O)NCNC(=O)C([NH3+])Cc1ccccc1: N | 956
CC(=[OH+])NCNC(=O)C(N)Cc1ccccc1: O | 949
CC(=O)NCNC(=[OH+])C(N)Cc1ccccc1: O | 946